A distorted molecule: calculated positions (Å) and forces (eV/Å, ±0.009); atoms in the order of the SMILES, hydrogens last

O[C@@H]1C=C[C@H](C(F)F)C=C1

Energy above the relaxed shape: 2.881 eV

{"atoms": ["O", "C", "C", "C", "C", "C", "F", "F", "C", "C", "H", "H", "H", "H", "H", "H", "H", "H"],
 "positions": [[2.721, -0.581, -0.419], [1.713, -0.577, 0.401], [0.721, -1.487, 0.052], [-0.548, -1.223, -0.03], [-1.127, 0.261, 0.352], [-1.743, 0.811, -0.937], [-2.383, 1.911, -0.493], [-2.923, -0.164, -1.28], [-0.008, 1.105, 0.735], [1.266, 0.788, 0.856], [2.402, -0.267, -1.147], [2.086, -0.996, 1.432], [1.007, -2.583, -0.228], [-1.243, -1.835, -0.384], [-1.889, 0.051, 1.05], [-1.294, 0.872, -1.951], [-0.449, 2.152, 0.981], [1.948, 1.494, 1.149]],
 "forces": [[6.321, -2.269, 3.213], [0.434, 0.682, 7.916], [-1.507, -4.696, -1.827], [-0.184, 5.17, 1.55], [2.592, -4.398, -3.983], [-3.89, -2.265, 1.01], [0.084, 0.527, -1.312], [2.436, 1.88, 0.636], [-1.921, 3.686, 1.544], [-1.91, -1.734, -1.891], [-2.208, 2.84, -7.223], [0.038, 0.383, -1.487], [-0.042, 2.19, 0.517], [-2.728, -2.761, -1.183], [-0.978, 0.534, 0.834], [0.213, 0.367, 1.171], [1.483, -1.507, -0.13], [1.768, 1.372, 0.643]]}